## Calculated geometry (gas phase, Å, at the energy minimum)

20
C9H7N3S
C 0.102 1.355 2.619
S 1.099 -1.885 -2.616
C 1.792 1.503 4.357
C 0.405 -0.419 -0.451
C -0.018 -0.897 -1.702
H -0.269 1.551 4.681
C -1.735 0.600 -0.349
H -2.480 1.204 0.150
C -0.484 0.358 0.254
H -0.133 -1.317 -4.598
C 0.124 -2.237 -4.084
H 1.386 -0.655 -0.065
H 0.762 -2.856 -4.711
N 2.852 1.199 4.701
N -1.214 -0.636 -2.220
H 0.392 2.987 3.916
H -0.781 -2.774 -3.819
C 0.444 1.898 3.933
C -0.167 0.900 1.536
N -2.078 0.123 -1.529
SMILES: CSc1cc(C#CCC#N)cnn1

37
C16H14F3N3S
H -2.220 1.013 3.369
C 1.113 1.445 0.508
H -2.065 -0.563 2.533
C -1.624 0.110 3.263
H 1.923 2.216 -1.312
C -0.905 -1.546 -2.464
H 2.851 -2.272 0.128
N 0.324 -1.281 -2.926
C -2.655 2.315 -1.194
C 1.014 2.015 -0.759
H -2.221 1.306 1.193
N -0.146 -1.733 -0.206
C 2.210 -1.413 0.338
C -0.066 1.196 1.234
H 4.039 -0.370 0.754
C -1.371 2.043 -0.616
H 2.290 -1.044 -2.393
H 2.432 0.847 2.094
C -2.485 -2.122 -0.581
N -3.692 2.526 -1.667
H -1.570 -0.391 4.227
C 3.074 -0.145 0.297
H 1.790 -1.558 1.332
H -0.271 2.739 -2.328
C 1.292 -1.242 -2.022
C 1.075 -1.448 -0.650
C -1.301 1.500 0.666
C 2.474 1.062 1.026
S 0.080 0.486 2.839
F -2.933 -1.173 0.251
H 3.284 0.126 -0.741
F -2.469 -3.267 0.101
H 3.150 1.911 0.907
F -3.379 -2.245 -1.563
C -1.118 -1.782 -1.119
H -1.712 -1.577 -3.181
C -0.210 2.312 -1.338
SMILES: CSc1cc(C#N)ccc1CCCc1cncc(C(F)(F)F)n1

38
C14H19N3S2
H -1.016 1.366 -2.119
H 5.599 -0.965 0.848
H 1.928 3.276 0.214
H -3.745 -0.445 1.652
H -1.774 -1.716 -2.323
S 4.144 -1.502 2.698
C -2.733 1.009 0.481
H 4.621 -2.419 0.517
C 5.189 -1.879 1.269
H 1.612 -1.163 -1.208
H 6.002 -2.504 1.632
N 1.227 2.699 0.651
H -2.790 2.647 -0.984
C 0.986 0.235 0.882
C 1.669 1.424 0.996
N -3.804 0.314 0.997
C 0.608 -1.565 -1.330
H 1.377 -1.869 1.477
S 3.194 1.223 1.778
H 0.378 2.673 0.106
H -5.910 0.404 0.628
C -4.931 0.793 0.405
H 0.733 1.084 -2.022
H -1.095 1.190 1.892
C -1.823 -1.166 -1.382
H 0.520 -1.965 -2.340
C -3.295 1.905 -0.390
H -0.247 0.178 -3.179
H -2.052 -1.880 -0.589
C 1.729 -0.849 1.444
C -1.352 0.776 0.921
H -2.641 -0.455 -1.454
H 0.481 -2.393 -0.632
N -4.663 1.760 -0.436
C -0.360 0.153 0.255
C -0.470 -0.494 -1.131
C -0.237 0.607 -2.175
C 2.942 -0.487 1.950
SMILES: CSc1cc(/C(=C/c2cnc[nH]2)C(C)(C)C)c(N)s1

26
C9H14N2S
H 3.528 -3.762 -0.989
C -2.076 0.980 0.188
C 1.716 0.953 0.294
C 1.030 -1.143 -0.276
C 3.209 -2.758 -0.719
H 3.649 1.329 0.677
H 2.613 2.592 1.100
H -2.827 -0.213 -1.460
C -2.771 0.835 -1.164
H -1.077 -1.521 -0.439
H 3.597 -2.492 0.258
H -2.876 -0.842 1.048
C 0.399 1.411 0.374
H -3.787 1.224 -1.111
H 0.195 2.443 0.626
H -3.862 0.589 1.347
N 2.784 1.809 0.495
C -0.639 0.526 0.114
N 2.033 -0.304 -0.022
H -2.359 0.343 2.246
H -2.066 2.040 0.454
H 3.559 -2.044 -1.458
C -0.315 -0.786 -0.222
C -2.837 0.223 1.275
S 1.414 -2.809 -0.695
H -2.233 1.376 -1.942
SMILES: CSc1cc(C(C)C)cc(N)n1

48
C17H24N2O4S
C 1.490 2.156 3.120
N 0.462 -1.748 -0.686
O 2.334 4.405 2.974
C -2.733 0.855 1.542
H 0.772 -3.337 -1.974
H -1.002 3.027 0.309
H 0.597 0.215 3.114
H -2.779 1.121 2.597
O 2.222 0.129 -1.931
C -1.309 0.439 1.167
C 0.904 0.410 -1.831
H 0.916 0.038 0.209
H 3.819 0.396 2.808
O 0.343 1.132 -2.613
H -1.630 -0.561 -2.907
C 0.294 -0.297 -0.624
N -1.104 -4.418 -4.034
C -1.283 -3.197 -3.708
C -2.049 -1.336 -2.259
H 0.732 -1.788 -2.804
C -0.310 2.771 1.101
H -1.591 -3.333 -1.621
H -3.045 1.728 0.964
H -1.288 1.108 -0.877
H -3.036 -1.576 -2.661
H -3.178 -0.286 -0.779
C -1.200 -2.604 -2.333
C -0.328 1.484 1.651
C 0.575 3.740 1.547
H -3.450 0.056 1.363
H -1.505 -2.555 -4.554
C -2.222 -0.805 -0.836
S 2.655 1.785 4.397
H 2.814 4.047 3.736
C 4.068 1.286 3.379
C 0.271 -2.371 -1.994
H -0.730 -6.081 -3.291
H 1.389 -1.975 -0.361
H 4.360 2.090 2.709
H -1.078 -0.497 1.688
H 4.886 1.065 4.061
H -2.285 -1.652 -0.146
H 0.580 4.733 1.123
H 2.542 0.603 -2.709
C -1.147 0.165 -0.344
C 1.480 3.439 2.563
C 0.581 1.199 2.663
O -0.802 -5.205 -2.907
SMILES: CSc1cc([C@@H](C)[C@@H]2CC[C@@H](/C=N\O)CN[C@H]2C(=O)O)ccc1O

17
C6H5F3N2S
N 0.238 1.338 -0.585
C -2.033 2.915 -0.161
C -0.385 -0.769 0.400
C 0.833 -1.284 0.065
F 0.194 -3.409 0.798
F 2.894 -0.867 -0.967
H -1.128 -1.365 0.910
C 1.699 -0.407 -0.607
H -2.970 3.409 0.081
F 2.144 -2.653 1.422
N 1.436 0.823 -0.923
C 1.262 -2.683 0.394
C -0.638 0.576 0.051
H -1.885 2.891 -1.236
S -2.191 1.248 0.490
H -1.203 3.431 0.311
H 1.733 -3.195 -0.442
SMILES: CSc1cc(C(F)F)c(F)nn1